# Enthalpies of isomers, calculated (isolated molecules, 298.15 K)

## C10H13N (±0.2 kcal/mol)

isomer: ΔH relative to the lowest isomer listed (kcal/mol)
CC/N=C\Cc1ccccc1: 4.2
CC/N=C/Cc1ccccc1: 0.0

## C7H11F (±0.18 kcal/mol)

FC[C@H]1[C@H]2CCC[C@@H]12: 4.3
FC[C@@H]1[C@H]2CCC[C@@H]12: 0.0

## C5H16OSi2 (±0.4 kcal/mol)

C[Si](C)(C)COC[SiH3]: 49.8
COC[SiH2][Si](C)(C)C: 49.6
C[Si](C)(C)[C@@H](O)C[SiH3]: 37.3
CO[SiH2]C[Si](C)(C)C: 0.0

## C10H16FNO2 (±0.2 kcal/mol)

O=C(O)[C@@]12CCCC[C@@H]1NCC[C@@H]2F: 4.9
O=C(O)[C@@]12CCCC[C@@H]1NCC[C@H]2F: 4.8
O=C(O)[C@@]12CCCC[C@H]1NCC[C@H]2F: 1.9
O=C(O)[C@@]12CCCC[C@H]1NCC[C@@H]2F: 0.0